## Reaction enthalpies from bond strengths (computed, isolated molecules, 298.15 K, bond dissociation enthalpies in kJ/mol, from a machine-learned potential, ±2 kJ/mol)

CNC(=O)CO[N+](=O)[O-] + C (methane) -> C[N+](=O)[O-] (nitromethane) + CNC(=O)CO: ΔH -94.3 kJ/mol
  broken: N-O in CNC(=O)CO[N+](=O)[O-] 161.8, C-H in C (methane) 438.0
  formed: N-C in C[N+](=O)[O-] (nitromethane) 253.2, O-H in CNC(=O)CO 440.9

CNC(=O)Cc1ccc(Cl)cc1 + Br (hydrogen bromide) -> O=C(Br)Cc1ccc(Cl)cc1 + CN (methylamine): ΔH 67.3 kJ/mol
  broken: C-N in CNC(=O)Cc1ccc(Cl)cc1 409.2, Br-H in Br (hydrogen bromide) 364.7
  formed: C-Br in O=C(Br)Cc1ccc(Cl)cc1 290.3, N-H in CN (methylamine) 416.3

CNC(=O)Cc1ccc([N+](=O)[O-])cc1 + Cl (hydrogen chloride) -> CNC(=O)CCl + O=[N+]([O-])c1ccccc1 (nitrobenzene): ΔH 37.8 kJ/mol
  broken: C-C in CNC(=O)Cc1ccc([N+](=O)[O-])cc1 417.9, Cl-H in Cl (hydrogen chloride) 431.1
  formed: C-Cl in CNC(=O)CCl 336.9, C-H in O=[N+]([O-])c1ccccc1 (nitrobenzene) 474.3

CNC(=O)Cc1ccccc1 + [H][H] (hydrogen) -> O=CCc1ccccc1 + CN (methylamine): ΔH 54.7 kJ/mol
  broken: C-N in CNC(=O)Cc1ccccc1 409.8, H-H in [H][H] (hydrogen) 435.4
  formed: C-H in O=CCc1ccccc1 374.2, N-H in CN (methylamine) 416.3